Effects of one substituent, computed (gas phase, 298.15 K, machine-learned potential, ±0.5 kcal/mol)

**Bond dissociation enthalpy**

substituent: molecule, product, bond dissociation enthalpy (kcal/mol)
- carbamoyl: CCC(C)CC(N)=O, CC[CH]CC(N)=O + [CH3], 89.2
- tert-butyl: CCC(C)CC(C)(C)C, CC[CH]CC(C)(C)C + [CH3], 85.5
- trifluoromethyl: CCC(C)CC(F)(F)F, CC[CH]CC(F)(F)F + [CH3], 87.6
- dimethylamino: CCC(C)CN(C)C, CC[CH]CN(C)C + [CH3], 87.7
- ethynyl: C#CCC(C)CC, C#CC[CH]CC + [CH3], 89.5
- cyclopropyl: CCC(C)CC1CC1, CC[CH]CC1CC1 + [CH3], 88.1
- acetamido: CCC(C)CNC(C)=O, CC[CH]CNC(C)=O + [CH3], 89.1
- hydroxy: CCC(C)CO, CC[CH]CO + [CH3], 88.6
- vinyl: C=CCC(C)CC, C=CC[CH]CC + [CH3], 88.5
- nitro: CCC(C)C[N+](=O)[O-], CC[CH]C[N+](=O)[O-] + [CH3], 88.6
- methylsulfonyl: CCC(C)CS(C)(=O)=O, CC[CH]CS(C)(=O)=O + [CH3], 85.8
- phenyl: CCC(C)Cc1ccccc1, CC[CH]Cc1ccccc1 + [CH3], 88.7
- chloro: CCC(C)CCl, CC[CH]CCl + [CH3], 87.5
- H: CCC(C)C, C[CH]CC + [CH3], 87.9
- ethyl: CCCC(C)CC, CC[CH]CCC + [CH3], 87.4
- isopropyl: CCC(C)CC(C)C, CC[CH]CC(C)C + [CH3], 87.3
- amino: CCC(C)CN, CC[CH]CN + [CH3], 88.2
- acetoxy: CCC(C)COC(C)=O, CC[CH]COC(C)=O + [CH3], 89.3
- fluoro: CCC(C)CF, CC[CH]CF + [CH3], 88.9
- bromo: CCC(C)CBr, CC[CH]CBr + [CH3], 85.7

**Proton affinity**

substituent: molecule, product, proton affinity (kcal/mol)
- hydroxymethyl: CC(=O)Oc1ccc(CO)nn1, CC(=O)Oc1ccc(CO)[nH+]n1, 225.6
- methoxycarbonyl: COC(=O)c1ccc(OC(C)=O)nn1, COC(=O)c1ccc(OC(C)=O)n[nH+]1, 222.5
- nitro: CC(=O)Oc1ccc([N+](=O)[O-])nn1, CC(=O)Oc1ccc([N+](=O)[O-])[nH+]n1, 207.0
- vinyl: C=Cc1ccc(OC(C)=O)nn1, C=Cc1ccc(OC(C)=O)n[nH+]1, 224.2
- dimethylamino: CC(=O)Oc1ccc(N(C)C)nn1, CC(=O)Oc1ccc(N(C)C)[nH+]n1, 233.2
- formyl: CC(=O)Oc1ccc(C=O)nn1, CC(=O)Oc1ccc(C=O)[nH+]n1, 213.2
- ethyl: CCc1ccc(OC(C)=O)nn1, CCc1ccc(OC(C)=O)n[nH+]1, 225.7
- isopropyl: CC(=O)Oc1ccc(C(C)C)nn1, CC(=O)Oc1ccc(C(C)C)[nH+]n1, 227.2
- carboxy: CC(=O)Oc1ccc(C(=O)O)nn1, CC(=O)Oc1ccc(C(=O)O)[nH+]n1, 214.8
- tert-butyl: CC(=O)Oc1ccc(C(C)(C)C)nn1, CC(=O)Oc1ccc(C(C)(C)C)[nH+]n1, 227.7
- acetyl: CC(=O)Oc1ccc(C(C)=O)nn1, CC(=O)Oc1ccc(C(C)=O)[nH+]n1, 217.4
- acetamido: CC(=O)Nc1ccc(OC(C)=O)nn1, CC(=O)Nc1ccc(OC(C)=O)n[nH+]1, 227.0
- hydroxy: CC(=O)Oc1ccc(O)nn1, CC(=O)Oc1ccc(O)[nH+]n1, 215.4
- H: CC(=O)Oc1cccnn1, CC(=O)Oc1ccc[nH+]n1, 219.6
- trifluoromethyl: CC(=O)Oc1ccc(C(F)(F)F)nn1, CC(=O)Oc1ccc(C(F)(F)F)[nH+]n1, 210.5
- methylsulfonyl: CC(=O)Oc1ccc(S(C)(=O)=O)nn1, CC(=O)Oc1ccc(S(C)(=O)=O)[nH+]n1, 212.6
- methyl: CC(=O)Oc1ccc(C)nn1, CC(=O)Oc1ccc(C)[nH+]n1, 224.5
- carbamoyl: CC(=O)Oc1ccc(C(N)=O)nn1, CC(=O)Oc1ccc(C(N)=O)[nH+]n1, 215.2
- methylthio: CSc1ccc(OC(C)=O)nn1, CSc1ccc(OC(C)=O)n[nH+]1, 223.1
- aminomethyl: CC(=O)Oc1ccc(CN)nn1, CC(=O)Oc1ccc(CN)[nH+]n1, 231.2